Enthalpies of isomers, computed (isolated molecules, 298.15 K, ±0.012 eV):

**C14H24N2O3S**

isomer: relative enthalpy (eV)
NN[C@@H]1[C@H](C=O)[C@H]1O[C@@H]1CC[C@H]2CCS[C@@H](CO)[C@H]2C1: 0.245
NN[C@@H]1[C@H](C=O)[C@@H]1O[C@H]1CC[C@@H]2CCS[C@H](CO)[C@@H]2C1: 0.462
NN[C@@H]1[C@H](C=O)[C@H]1O[C@@H]1CC[C@H]2CCS[C@@H](CO)[C@@H]2C1: 0.000
NN[C@@H]1[C@@H](C=O)[C@@H]1O[C@@H]1CC[C@H]2CCS[C@H](CO)[C@@H]2C1: 0.297

**C10H21N3S**

C1CSCC[C@@H](NC[C@@H]2CCNN2)C1: 0.000
C1CSCC[C@@H](NC[C@H]2CCNN2)C1: 0.106